Computed isomers (gas phase, 298.15 K, ±0.2 kcal/mol)

C9H16N4S

isomer: ΔH relative to the lowest isomer listed (kcal/mol)
- C[C@@](N)(Cc1ncsn1)C[C@@H]1C[C@@H]1N: 1.2
- C[C@@](N)(Cc1ncsn1)C[C@@H]1C[C@H]1N: 1.6
- C[C@@](N)(Cc1ncsn1)C[C@H]1C[C@@H]1N: 0.0
- C[C@@](N)(Cc1ncsn1)C[C@H]1C[C@H]1N: 2.2

C8H12F2O2

- COC(=O)[C@@H]1CC[C@@H](C(F)F)C1: 0.7
- COC(=O)[C@@H]1CC[C@H](C(F)F)C1: 0.0